# Conformers, computed (gas phase, atoms numbered as in the SMILES, hydrogens last, ±0.1 kcal/mol)

## CC(C)(C)[C@]1(CO)CCCC[C@@H]1[C@@H](CO)CS(C)(=O)=O

conformer	shape	relative energy (kcal/mol)
1	C1-C2-C5-C6 74°; C2-C5-C6-O7 176°; C5-C6-O7-H32 77°; C11-C12-C13-C14 -36°; C12-C13-C14-O15 80°; C2 on C5 axial; C6 on C5 equatorial; C13 on C12 equatorial; hydrogen bond O15-H···O20 2.00 Å	0.00
2	C1-C2-C5-C6 166°; C2-C5-C6-O7 -83°; C5-C6-O7-H32 175°; C11-C12-C13-C14 -57°; C12-C13-C14-O15 -170°; C2 on C5 equatorial; C6 on C5 axial; C13 on C12 axial	0.79
3	C1-C2-C5-C6 -72°; C2-C5-C6-O7 -79°; C5-C6-O7-H32 -80°; C11-C12-C13-C14 -53°; C12-C13-C14-O15 82°; C2 on C5 equatorial; C6 on C5 axial; C13 on C12 axial	2.43
4	C1-C2-C5-C6 179°; C2-C5-C6-O7 83°; C5-C6-O7-H32 -174°; C11-C12-C13-C14 -30°; C12-C13-C14-O15 80°; hydrogen bond O15-H···O20 1.97 Å	2.62
5	C1-C2-C5-C6 164°; C2-C5-C6-O7 -83°; C5-C6-O7-H32 178°; C11-C12-C13-C14 -54°; C12-C13-C14-O15 82°; C2 on C5 equatorial; C6 on C5 axial; C13 on C12 axial	2.71

## COCNS(=O)(=O)c1cccc(CO)c1

conformer	shape	relative energy (kcal/mol)
1	C1-O2-C3-N4 178°; O2-C3-N4-S5 -79°; C3-N4-S5-O6 -175°; N4-S5-C8-C9 -98°; C11-C12-C13-O14 -49°	0.00
2	C1-O2-C3-N4 -69°; O2-C3-N4-S5 124°; C3-N4-S5-O6 -43°; N4-S5-C8-C9 83°; C11-C12-C13-O14 -15°	0.26
3	C1-O2-C3-N4 -68°; O2-C3-N4-S5 124°; C3-N4-S5-O6 -174°; N4-S5-C8-C9 -90°; C11-C12-C13-O14 0°	0.31
4	C1-O2-C3-N4 69°; O2-C3-N4-S5 -124°; C3-N4-S5-O6 175°; N4-S5-C8-C9 99°; C11-C12-C13-O14 -163°	0.32
5	C1-O2-C3-N4 -71°; O2-C3-N4-S5 123°; C3-N4-S5-O6 159°; N4-S5-C8-C9 -85°; C11-C12-C13-O14 135°	0.35

## C=C[C@H](C#CC)C[C@H](C=C)c1ccc(OC)cc1

conformer	shape	relative energy (kcal/mol)
1	C1-C2-C3-C4 3°; C2-C3-C7-C8 -174°; C3-C7-C8-C9 -177°; C7-C8-C9-C10 -3°; C7-C8-C11-C12 -105°	0.00
2	C1-C2-C3-C4 -125°; C2-C3-C7-C8 -178°; C3-C7-C8-C9 -177°; C7-C8-C9-C10 -3°; C7-C8-C11-C12 -104°	0.54
3	C1-C2-C3-C4 -124°; C2-C3-C7-C8 -178°; C3-C7-C8-C9 -173°; C7-C8-C9-C10 -131°; C7-C8-C11-C12 60°	0.81
4	C1-C2-C3-C4 -122°; C2-C3-C7-C8 -66°; C3-C7-C8-C9 -66°; C7-C8-C9-C10 117°; C7-C8-C11-C12 55°	1.62
5	C1-C2-C3-C4 4°; C2-C3-C7-C8 58°; C3-C7-C8-C9 -166°; C7-C8-C9-C10 -131°; C7-C8-C11-C12 -118°	1.62

## CC(=O)c1cccc([C@H](O)c2cccc(CO)c2)n1

conformer	shape	relative energy (kcal/mol)
1	C1-C2-C4-C5 -179°; C7-C8-C9-O10 178°; C8-C9-O10-H27 4°; C8-C9-C11-C12 -107°; C14-C15-C16-O17 -157°; hydrogen bond O10-H···N19 1.93 Å	0.00
2	C1-C2-C4-C5 -180°; C7-C8-C9-O10 174°; C8-C9-O10-H27 9°; C8-C9-C11-C12 79°; C14-C15-C16-O17 46°; hydrogen bond O10-H···N19 1.94 Å	0.07
3	C1-C2-C4-C5 180°; C7-C8-C9-O10 170°; C8-C9-O10-H27 13°; C8-C9-C11-C12 -99°; C14-C15-C16-O17 13°; hydrogen bond O10-H···N19 1.94 Å	0.66
4	C1-C2-C4-C5 -179°; C7-C8-C9-O10 173°; C8-C9-O10-H27 11°; C8-C9-C11-C12 -98°; C14-C15-C16-O17 18°; hydrogen bond O10-H···N19 1.94 Å	0.68
5	C1-C2-C4-C5 -177°; C7-C8-C9-O10 -177°; C8-C9-O10-H27 -2°; C8-C9-C11-C12 -110°; C14-C15-C16-O17 155°; hydrogen bond O10-H···N19 1.94 Å	0.94

## CC[C@H]1CCNC1

conformer	shape	relative energy (kcal/mol)
1	C1-C2-C3-C4 180°	0.00
2	C1-C2-C3-C4 64°	0.27
3	C1-C2-C3-C4 -64°	1.07
4	C1-C2-C3-C4 -53°	1.40

## C=CS[C@H](C=C)CF

conformer	shape	relative energy (kcal/mol)
1	C1-C2-S3-C4 148°; C2-S3-C4-C5 60°; S3-C4-C5-C6 -118°; S3-C4-C7-F8 -172°	0.00
2	C1-C2-S3-C4 -147°; C2-S3-C4-C5 -160°; S3-C4-C5-C6 -120°; S3-C4-C7-F8 -173°	0.64
3	C1-C2-S3-C4 -149°; C2-S3-C4-C5 -62°; S3-C4-C5-C6 118°; S3-C4-C7-F8 -62°	0.90
4	C1-C2-S3-C4 -179°; C2-S3-C4-C5 56°; S3-C4-C5-C6 -122°; S3-C4-C7-F8 64°	1.41
5	C1-C2-S3-C4 177°; C2-S3-C4-C5 -163°; S3-C4-C5-C6 123°; S3-C4-C7-F8 -63°	1.87